Enthalpies of homolysis of CC(C)c1nc(S(C)(=O)=O)c[nH]1, computed (isolated molecules, 298.15 K, from a machine-learned potential, ±2 kJ/mol)

bond: radicals formed | enthalpy of homolysis (kJ/mol)
- C-H: CC(C)c1nc(S(C)(=O)=O)[c][nH]1 + hydrogen atom ([H]) | 513
- C-C: isopropyl radical (C[CH]C) + CS(=O)(=O)c1c[nH][c]n1 | 457
- C-H: [CH2]S(=O)(=O)c1c[nH]c(C(C)C)n1 + hydrogen atom ([H]) | 438
- C-H: [CH2]C(C)c1nc(S(C)(=O)=O)c[nH]1 + hydrogen atom ([H]) | 425
- N-H: CC(C)C1=NC(S(C)(=O)=O)=C[N]1 + hydrogen atom ([H]) | 405
- C-S: CC(C)c1n[c]c[nH]1 + C[S](=O)=O | 368
- C-H: C[C](C)c1nc(S(C)(=O)=O)c[nH]1 + hydrogen atom ([H]) | 359
- C-C: methyl radical ([CH3]) + C[CH]c1nc(S(C)(=O)=O)c[nH]1 | 323
- C-S: CC(C)c1nc([S](=O)=O)c[nH]1 + methyl radical ([CH3]) | 307